Reaction enthalpies from bond strengths, computed (isolated molecules, 298.15 K, bond dissociation enthalpies in kJ/mol, ±2 kJ/mol)

CN(CC=O)N=O + OO -> O + CN(CC(=O)O)N=O
Broken: H-C in CN(CC=O)N=O 374.4, O-O in OO 209.5
Formed: H-O in O 496.4, C-O in CN(CC(=O)O)N=O 458.3
ΔH = 583.9 - 954.7 = -370.8 kJ/mol